Calculated conformers (isolated molecules, atoms numbered as in the SMILES, hydrogens last, from a machine-learned potential, ±0.4 kJ/mol)

**N#CCOC(=N)CS**

conformer: shape | energy above the lowest (kJ/mol)
1: C2-C3-O4-C5 76°; C3-O4-C5-N6 2°; O4-C5-C7-S8 176°; C5-C7-S8-H14 -74° | 0.0
2: C2-C3-O4-C5 180°; C3-O4-C5-N6 -1°; O4-C5-C7-S8 175°; C5-C7-S8-H14 -75° | 0.2
3: C2-C3-O4-C5 76°; C3-O4-C5-N6 4°; O4-C5-C7-S8 -173°; C5-C7-S8-H14 74° | 0.5
4: C2-C3-O4-C5 -77°; C3-O4-C5-N6 1°; O4-C5-C7-S8 76°; C5-C7-S8-H14 65° | 7.9
5: C2-C3-O4-C5 179°; C3-O4-C5-N6 0°; O4-C5-C7-S8 -179°; C5-C7-S8-H14 -177° | 9.7

**CC#C[C@@H]1CC[C@@H](Cl)C1**

conformer: shape; energy above the lowest (kJ/mol)
1: differs in other angles; 0.0
2: differs in other angles; 3.8

**CC(=O)[C@@H](CC=O)CB(O)O**

conformer: shape | energy above the lowest (kJ/mol)
1: C1-C2-C4-C5 133°; C2-C4-C5-C6 -62°; C4-C5-C6-O7 4°; C2-C4-C8-B9 -71°; C4-C8-B9-O10 28°; hydrogen bond O10-H···O3 1.81 Å | 0.0
2: C1-C2-C4-C5 128°; C2-C4-C5-C6 -64°; C4-C5-C6-O7 2°; C2-C4-C8-B9 70°; C4-C8-B9-O10 17° | 16.9
3: C1-C2-C4-C5 56°; C2-C4-C5-C6 -164°; C4-C5-C6-O7 12°; C2-C4-C8-B9 54°; C4-C8-B9-O10 34° | 31.8
4: C1-C2-C4-C5 50°; C2-C4-C5-C6 -173°; C4-C5-C6-O7 -130°; C2-C4-C8-B9 53°; C4-C8-B9-O10 -147° | 33.5
5: C1-C2-C4-C5 152°; C2-C4-C5-C6 -65°; C4-C5-C6-O7 -113°; C2-C4-C8-B9 -54°; C4-C8-B9-O10 101° | 40.6